Acidities of O=C(CNC(C=NO)c1ccccc1NO)c1nnno1 (computed, isolated molecules, 298.15 K, machine-learned potential, ±3 kJ/mol)

ion formed	atom	deprotonation enthalpy (kJ/mol)
O=C([CH-]NC(C=NO)c1ccccc1NO)c1nnno1	C	1365.2
O=C(CNC(C=N[O-])c1ccccc1NO)c1nnno1	O	1406.3
O=C(CNC(C=NO)c1ccccc1[N-]O)c1nnno1	N	1417.8
O=C(CNC(C=NO)c1ccccc1N[O-])c1nnno1	O	1434.3
O=C(C[N-]C(C=NO)c1ccccc1NO)c1nnno1	N	1443.1